**Computed conformers (gas phase, atoms numbered as in the SMILES, hydrogens last, machine-learned potential, ±0.1 kcal/mol)**

CP(C)/C=C/[C@@H]1C[C@@H]1OC(F)(F)F

conformer	shape	relative energy (kcal/mol)
1	C1-P2-C4-C5 127°; C4-C5-C6-C7 -145°; C7-C8-O9-C10 -164°; C8-O9-C10-F11 -180°	0.00
2	C1-P2-C4-C5 -135°; C4-C5-C6-C7 -146°; C7-C8-O9-C10 -164°; C8-O9-C10-F11 -62°	0.00
3	C1-P2-C4-C5 130°; C4-C5-C6-C7 -144°; C7-C8-O9-C10 83°; C8-O9-C10-F11 55°	0.17
4	C1-P2-C4-C5 143°; C4-C5-C6-C7 10°; C7-C8-O9-C10 -164°; C8-O9-C10-F11 56°	1.08

CP(C)/C=C\[C@@H]1C[C@@H]1OC(F)(F)F

conformer	shape	relative energy (kcal/mol)
1	C1-P2-C4-C5 138°; C4-C5-C6-C7 -150°; C7-C8-O9-C10 -166°; C8-O9-C10-F11 178°	0.00
2	C1-P2-C4-C5 141°; C4-C5-C6-C7 -151°; C7-C8-O9-C10 -164°; C8-O9-C10-F11 60°	0.03
3	C1-P2-C4-C5 146°; C4-C5-C6-C7 -153°; C7-C8-O9-C10 -164°; C8-O9-C10-F11 59°	0.07
4	C1-P2-C4-C5 132°; C4-C5-C6-C7 -147°; C7-C8-O9-C10 84°; C8-O9-C10-F11 55°	0.13

CP(C)/C=C/[C@@H]1C[C@@H]1P(C)C

conformer	shape	relative energy (kcal/mol)
1	C1-P2-C4-C5 132°; C4-C5-C6-C7 -146°; C7-C8-P9-C10 98°	0.00
2	C1-P2-C4-C5 16°; C4-C5-C6-C7 -151°; C7-C8-P9-C10 98°	0.25
3	C1-P2-C4-C5 19°; C4-C5-C6-C7 -148°; C7-C8-P9-C10 -160°	0.26
4	C1-P2-C4-C5 -120°; C4-C5-C6-C7 1°; C7-C8-P9-C10 -153°	1.39
5	C1-P2-C4-C5 -56°; C4-C5-C6-C7 -152°; C7-C8-P9-C10 104°	2.35

CP(C)/C=C/[C@@H]1C[C@H]1P(C)C

conformer	shape	relative energy (kcal/mol)
1	C1-P2-C4-C5 132°; C4-C5-C6-C7 -147°; C7-C8-P9-C10 163°	0.00
2	C1-P2-C4-C5 -129°; C4-C5-C6-C7 -149°; C7-C8-P9-C10 -99°	0.01
3	C1-P2-C4-C5 -131°; C4-C5-C6-C7 87°; C7-C8-P9-C10 -94°	1.58
4	C1-P2-C4-C5 126°; C4-C5-C6-C7 76°; C7-C8-P9-C10 162°	1.62